Relaxed molecules: computed positions (Å); atoms in no particular order

21
C8H10O2S
C 2.39 -0.48 0.95
C 1.71 0.19 -0.01
O -1.67 0.85 -1.31
H -4.10 2.01 -3.18
H -0.36 -0.40 0.47
C 0.28 0.18 -0.19
C 2.58 -1.96 2.88
H -3.95 0.38 -2.47
S 2.04 -3.02 4.16
C -3.69 1.43 -2.36
H 3.65 -1.84 2.87
H 0.73 -2.95 3.88
C 1.82 -1.33 1.96
C -2.20 1.58 -2.34
H 0.74 -1.47 1.99
C -0.30 0.89 -1.17
O -1.55 2.24 -3.09
H 0.22 1.50 -1.89
H 2.28 0.79 -0.71
H -4.10 1.77 -1.41
H 3.47 -0.38 0.96

Bonds of each atom but hydrogen, with their lengths:
C1: C2 1.35, C13 1.44, H21 1.08
C2: C1 1.35, C6 1.44, H19 1.08
O3: C14 1.37, C16 1.38
C6: C2 1.44, H5 1.09, C16 1.34
C7: S9 1.75, H11 1.08, C13 1.35
S9: C7 1.75, H12 1.34
C10: H4 1.08, H8 1.09, C14 1.50, H20 1.09
C13: C1 1.44, C7 1.35, H15 1.09
C14: O3 1.37, C10 1.50, O17 1.19
C16: O3 1.38, C6 1.34, H18 1.08
O17: C14 1.19

Double bonds: C1=C2, C6=C16, C7=C13, C14=O17

SMILES: CC(=O)O/C=C/C=C\C=C\S

Atoms in the order of the SMILES: C10, C14, O17, O3, C16, C6, C2, C1, C13, C7, S9

---

21
C8H10O2S
O 1.69 -2.64 -1.74
H -0.68 -1.41 0.53
H 0.35 0.81 2.78
H -3.62 0.49 -1.34
H -0.65 2.98 0.31
H 1.73 0.01 1.83
C -0.35 -2.10 -0.24
H -0.40 -3.13 0.12
C -2.85 0.92 -0.76
H 1.85 -0.12 -2.20
H -0.93 -1.98 -1.15
O 2.10 -1.94 0.60
C 0.33 1.12 0.71
S 1.35 -1.82 -0.62
C 0.84 0.62 1.84
C -0.90 2.00 0.71
H -1.24 2.14 1.74
H 1.02 1.86 -1.20
C 0.96 0.94 -0.62
C -1.98 1.42 -0.09
C 1.41 -0.16 -1.21

Bonds of each atom but hydrogen, with their lengths:
O1: S14 1.43
C7: H2 1.09, H8 1.09, H11 1.09, S14 1.76
C9: H4 1.06, C20 1.21
O12: S14 1.44
C13: C15 1.34, C16 1.51, C19 1.48
S14: O1 1.43, C7 1.76, O12 1.44, C21 1.76
C15: H3 1.08, H6 1.08, C13 1.34
C16: H5 1.09, C13 1.51, H17 1.09, C20 1.46
C19: C13 1.48, H18 1.09, C21 1.33
C20: C9 1.21, C16 1.46
C21: H10 1.08, S14 1.76, C19 1.33

Double bonds: O1=S14, O12=S14, C13=C15, C19=C21
Triple bond: C9#C20

SMILES: C#CCC(=C)/C=C\S(C)(=O)=O

Atoms in the order of the SMILES: C9, C20, C16, C13, C15, C19, C21, S14, C7, O12, O1

---

14
C6H6F2
C 1.52 -1.78 1.98
H -0.26 -1.50 -0.03
F 1.01 -2.97 1.63
H -1.61 -0.23 -1.71
C -1.46 1.84 -1.92
F -2.35 1.91 -2.91
H -1.05 2.80 -1.65
C -0.16 0.58 -0.28
H 2.24 -1.86 2.78
H 1.62 0.26 1.72
C -1.13 0.67 -1.35
C 0.19 -0.57 0.30
C 1.16 -0.65 1.38
H 0.29 1.51 0.05

Bonds of each atom but hydrogen, with their lengths:
C1: F3 1.34, H9 1.08, C13 1.33
F3: C1 1.34
C5: F6 1.33, H7 1.08, C11 1.34
F6: C5 1.33
C8: C11 1.45, C12 1.33, H14 1.08
C11: H4 1.08, C5 1.34, C8 1.45
C12: H2 1.08, C8 1.33, C13 1.45
C13: C1 1.33, H10 1.07, C12 1.45

Double bonds: C1=C13, C5=C11, C8=C12

SMILES: F\C=C/C=C/C=C/F

Atoms in the order of the SMILES: F3, C1, C13, C12, C8, C11, C5, F6

---

14
C4H6ClF2N
H -1.05 0.10 1.21
C 0.10 -1.99 -0.19
H -0.89 -2.21 0.20
H 0.30 -2.59 -1.07
C 0.24 -0.53 -0.48
C 0.16 1.79 0.60
N -1.00 0.12 -0.94
C -0.46 0.45 0.38
Cl 1.29 -2.49 1.05
H -0.76 0.85 -1.60
F -0.81 2.71 0.83
H 0.85 1.81 1.44
F 0.84 2.20 -0.51
H 1.17 -0.22 -0.93

Bonds of each atom but hydrogen, with their lengths:
C2: H3 1.09, H4 1.08, C5 1.50, Cl9 1.79
C5: C2 1.50, N7 1.47, C8 1.48, H14 1.08
C6: C8 1.49, F11 1.36, H12 1.09, F13 1.36
N7: C5 1.47, C8 1.46, H10 1.01
C8: H1 1.08, C5 1.48, C6 1.49, N7 1.46
Cl9: C2 1.79
F11: C6 1.36
F13: C6 1.36

SMILES: FC(F)[C@H]1N[C@@H]1CCl

Atoms in the order of the SMILES: F13, C6, F11, C8, N7, C5, C2, Cl9